**Reaction enthalpies from bond strengths, computed (gas phase, 298.15 K, bond dissociation enthalpies in kJ/mol, machine-learned potential, ±2 kJ/mol)**

CSC(=O)COC(C)=O + methane, C → COCC(=O)SC + acetaldehyde, CC=O; broken O-C in CSC(=O)COC(C)=O 416.8, C-H in methane, C 438.0; formed O-C in COCC(=O)SC 351.4, C-H in acetaldehyde, CC=O 372.9; ΔH 854.8 - 724.3 = 130.5 kJ/mol

CSC(=O)Cc1ccco1 + hydrogen bromide, Br → O=C(Br)Cc1ccco1 + methanethiol, CS; broken C-S in CSC(=O)Cc1ccco1 319.1, Br-H in hydrogen bromide, Br 364.7; formed C-Br in O=C(Br)Cc1ccco1 290.8, S-H in methanethiol, CS 360.3; ΔH 683.8 - 651.1 = 32.7 kJ/mol

CSCC(=O)C1CC1 + ammonia, N → CSCC(N)=O + cyclopropane, C1CC1; broken C-C in CSCC(=O)C1CC1 403.8, N-H in ammonia, N 448.6; formed C-N in CSCC(N)=O 418.7, C-H in cyclopropane, C1CC1 454.7; ΔH 852.4 - 873.4 = -21.0 kJ/mol

CSCC(=O)CC#N + water, O → CSC(O)C(=O)CC#N + hydrogen, [H][H]; broken C-H in CSCC(=O)CC#N 347.2, O-H in water, O 496.4; formed C-O in CSC(O)C(=O)CC#N 332.7, H-H in hydrogen, [H][H] 435.4; ΔH 843.6 - 768.1 = 75.5 kJ/mol

CSCC(=O)OC(C)=O + hydrogen, [H][H] → acetaldehyde, CC=O + CSCC(=O)O; broken C-O in CSCC(=O)OC(C)=O 368.3, H-H in hydrogen, [H][H] 435.4; formed C-H in acetaldehyde, CC=O 372.9, O-H in CSCC(=O)O 445.7; ΔH 803.7 - 818.6 = -14.9 kJ/mol

CSCC(N)=O + hydrogen sulfide, S → CSCS + formamide, NC=O; broken C-C in CSCC(N)=O 337.6, S-H in hydrogen sulfide, S 380.5; formed C-S in CSCS 280.5, C-H in formamide, NC=O 392.6; ΔH 718.1 - 673.1 = 45.0 kJ/mol